**Proton affinities, calculated (gas phase, 298.15 K, from a machine-learned potential, ±2 kJ/mol)**

CN(CCc1ccccc1)C(=O)CCN

{"ion_formed": "CN(CCc1ccccc1)C(=O)CC[NH3+]", "atom": "N", "proton_affinity_kj_per_mol": 1001}
{"ion_formed": "CN(CCc1ccccc1)C(=[OH+])CCN", "atom": "O", "proton_affinity_kj_per_mol": 996}

CN(CCc1ccccc1)C(=O)CCO

{"ion_formed": "CN(CCc1ccccc1)C(=[OH+])CCO", "atom": "O", "proton_affinity_kj_per_mol": 948}

CN(CCc1ccccc1)C(=O)CF

{"ion_formed": "CN(CCc1ccccc1)C(=[OH+])CF", "atom": "O", "proton_affinity_kj_per_mol": 924}

CN(CCc1ccccc1)C(=O)CN

{"ion_formed": "CN(CCc1ccccc1)C(=[OH+])CN", "atom": "O", "proton_affinity_kj_per_mol": 975}
{"ion_formed": "CN(CCc1ccccc1)C(=O)C[NH3+]", "atom": "N", "proton_affinity_kj_per_mol": 975}

CN(CCc1ccccc1)C(=O)CO

{"ion_formed": "CN(CCc1ccccc1)C(=[OH+])CO", "atom": "O", "proton_affinity_kj_per_mol": 936}

CN(CCc1ccccc1)C(=O)CS

{"ion_formed": "CN(CCc1ccccc1)C(=[OH+])CS", "atom": "O", "proton_affinity_kj_per_mol": 945}